**Calculated molecules in contact (gas phase, best geometry found, against the relaxed molecules far apart, machine-learned potential, ±0.004 eV)**

pair: interaction energy (eV); closest contact
- [SiH3][C@@H]1CCN=N1 with COC=O: -0.210; N···H 2.54 Å

22
[SiH3][C@@H]1CCN=N1 and COC=O, interaction energy -0.210 eV
Si 1.040 1.934 -1.162
C 0.085 0.443 -1.804
C -1.413 0.418 -1.479
C -1.621 -1.044 -1.102
N -0.264 -1.577 -0.819
N 0.629 -0.808 -1.199
H 0.459 3.149 -1.767
H 2.463 1.837 -1.539
H 0.907 2.005 0.303
H 0.279 0.351 -2.878
H -1.643 1.057 -0.627
H -2.022 0.728 -2.324
H -2.236 -1.192 -0.219
H -2.024 -1.654 -1.913
C 1.691 -0.613 2.198
O 0.612 -1.309 2.847
C -0.603 -0.889 2.520
O -0.860 0.014 1.767
H 1.656 -0.794 1.127
H 1.617 0.453 2.394
H 2.596 -1.023 2.629
H -1.351 -1.487 3.047